Bond strengths of C#Cn1nnc(S)n1 (calculated, isolated molecules, 298.15 K, ±0.5 kcal/mol)

| bond | radicals formed | bond dissociation enthalpy (kcal/mol) |
| --- | --- | --- |
| C-H | [C]#Cn1nnc(S)n1 + hydrogen atom, [H] | 130.5 |
| C-N | [C]#C + SC1=N[N]N=N1 | 110.9 |
| C-S | C#Cn1n[c]nn1 + sulfanyl radical, [SH] | 96.0 |
| S-H | C#Cn1nnc([S])n1 + hydrogen atom, [H] | 85.2 |